Isomers, computed (isolated molecules, 298.15 K)

C8H16O4Si (±0.6 kcal/mol)

| isomer | enthalpy above the lowest of these (kcal/mol) |
| --- | --- |
| CC(=O)O[C@@H](C[Si](C)(C)C)C(=O)O | 0.0 |
| C[Si](C)(C)CC(=O)OC(=O)CCO | 10.2 |
| CC(=O)COC(=O)OC[Si](C)(C)C | 21.1 |
| COC(=O)CC(=O)[C@@H](O)[Si](C)(C)C | 22.5 |

C6H7NO2 (±0.19 kcal/mol)

| isomer | enthalpy above the lowest of these (kcal/mol) |
| --- | --- |
| CCC(=O)/C=C(\O)C#N | 0.0 |
| CCC(=O)/C=C(/O)C#N | 9.9 |

C5H7NO2 (±0.18 kcal/mol)

| isomer | enthalpy above the lowest of these (kcal/mol) |
| --- | --- |
| C=C(C)/C=C/[N+](=O)[O-] | 0.0 |
| C=C(C)/C=C\[N+](=O)[O-] | 6.8 |

C3H8ClNO2S (±0.4 kcal/mol)

| isomer | enthalpy above the lowest of these (kcal/mol) |
| --- | --- |
| CCS(=O)(=O)NCCl | 0.0 |
| CCNS(=O)(=O)CCl | 6.1 |

C7H3N3 (±0.5 kcal/mol)

| isomer | enthalpy above the lowest of these (kcal/mol) |
| --- | --- |
| N#Cc1cncc(C#N)c1 | 0.0 |
| N#Cc1cccc(C#N)n1 | 1.6 |
| C#Cc1ccnc(C#N)n1 | 37.9 |
| C#Cc1cnc(C#N)cn1 | 40.6 |
| C#Cc1cnncc1C#N | 57.9 |
| C#Cc1ccc(C#N)nn1 | 59.2 |

C7H9ClF2 (±0.5 kcal/mol)

| isomer | enthalpy above the lowest of these (kcal/mol) |
| --- | --- |
| FC(F)[C@@H]1CCC=C[C@@H]1Cl | 0.0 |
| FC(F)C1=CCC[C@@H]1CCl | 4.9 |